Bonds broken and formed, calculated (gas phase, 298.15 K, bond dissociation enthalpies in kJ/mol, from a machine-learned potential, ±3 kJ/mol)

OC(Cc1ccc(Cl)cc1)C(O)C1CC1 + [H][H] -> Clc1ccccc1 + CC(O)C(O)C1CC1; broken C-C in OC(Cc1ccc(Cl)cc1)C(O)C1CC1 440.3, H-H in [H][H] 435.4; formed C-H in Clc1ccccc1 474.5, C-H in CC(O)C(O)C1CC1 429.7; ΔH 875.7 - 904.2 = -28.5 kJ/mol